Calculated conformers (isolated molecules, atoms numbered as in the SMILES, hydrogens last, from a machine-learned potential, ±0.4 kJ/mol):

COCCc1cccc(CCO)c1:

conformer: shape | ΔE (kJ/mol)
1: C1-O2-C3-C4 -180°; O2-C3-C4-C5 180°; C3-C4-C5-C6 92°; C8-C9-C10-C11 -81°; C9-C10-C11-O12 -62° | 0.0
2: C1-O2-C3-C4 178°; O2-C3-C4-C5 180°; C3-C4-C5-C6 -96°; C8-C9-C10-C11 93°; C9-C10-C11-O12 -62° | 0.3
3: C1-O2-C3-C4 -77°; O2-C3-C4-C5 -176°; C3-C4-C5-C6 89°; C8-C9-C10-C11 83°; C9-C10-C11-O12 62° | 4.8
4: C1-O2-C3-C4 77°; O2-C3-C4-C5 178°; C3-C4-C5-C6 93°; C8-C9-C10-C11 -81°; C9-C10-C11-O12 -62° | 5.2
5: C1-O2-C3-C4 180°; O2-C3-C4-C5 180°; C3-C4-C5-C6 96°; C8-C9-C10-C11 94°; C9-C10-C11-O12 -180° | 5.3

COCc1cccc(-c2ccc(C)cc2)c1:

1: C1-O2-C3-C4 68°; O2-C3-C4-C5 -135°; C7-C8-C9-C10 143° | 0.0
2: C1-O2-C3-C4 -68°; O2-C3-C4-C5 -46°; C7-C8-C9-C10 -142° | 0.2
3: C1-O2-C3-C4 -177°; O2-C3-C4-C5 -145°; C7-C8-C9-C10 -38° | 2.4
4: C1-O2-C3-C4 176°; O2-C3-C4-C5 -37°; C7-C8-C9-C10 141° | 3.0
5: C1-O2-C3-C4 178°; O2-C3-C4-C5 112°; C7-C8-C9-C10 38° | 3.2